# Calculated conformers of CC(C)[C@H]1C[C@H]2C[C@H]3NCCC[C@H]3N[C@@H]2C1 (gas phase, atoms numbered as in the SMILES, hydrogens last, ±0.004 eV)

| conformer | shape | ΔE (eV) |
| --- | --- | --- |
| 1 | C1-C2-C4-C5 176° | 0.000 |
| 2 | C1-C2-C4-C5 62° | 0.025 |
| 3 | C1-C2-C4-C5 53° | 0.064 |
| 4 | C1-C2-C4-C5 167° | 0.089 |
| 5 | C1-C2-C4-C5 167° | 0.093 |